Geometry (calculated, gas phase, Å, at the energy minimum):

38
C13H21NO3
H 1.7390 -1.2971 -0.8465
H 1.0264 2.2553 0.2499
C 1.7476 0.2550 0.6435
C -1.5292 1.7895 -0.8034
H -0.9753 -1.8532 -2.0802
H 0.2101 -0.5697 -2.2631
H -3.4291 2.6488 -0.1769
H 1.5628 0.3296 1.7171
O 1.7545 -2.8173 1.9386
H 1.1502 1.2330 -1.1708
H -3.5407 0.9703 -0.6524
H 2.8046 0.4531 0.4669
C -1.1277 1.1269 1.4618
H 5.3195 -2.9003 1.0360
C -1.5319 1.4426 -2.2908
C -0.8282 -0.5865 -0.3532
C 1.4193 -1.1668 0.1933
H -3.1210 0.2687 1.5066
O 3.4796 -2.1768 0.6460
H 3.9980 -4.0600 1.3495
H -0.7149 2.0733 1.8223
C 4.3199 -3.0255 1.4354
H -0.8249 0.3444 2.1564
N -1.7407 0.0282 -2.5795
C -2.6539 1.2353 1.3227
C -2.9099 1.6926 -0.1307
C -0.7800 -0.8028 -1.8657
H -0.5738 1.7238 -2.7357
C 0.8656 1.2384 -0.1148
H -1.8193 -0.8997 -0.0151
H 4.2816 -2.7279 2.4801
H -2.2998 2.0190 -2.8086
H -3.0718 1.9277 2.0508
H -1.1568 2.8140 -0.6884
O 0.0525 -1.4627 0.3483
C 2.1903 -2.1626 1.0333
C -0.6109 0.8824 0.0385
H -2.6816 -0.2431 -2.3211

Structure: COC(=O)[C@@H]1CC[C@@]23CCC[C@@H]2CNC[C@H]3O1

38
C13H21NO3
O 0.4665 -0.9684 1.2524
H 0.8719 -3.1709 -0.2309
H -1.1495 -1.1431 -2.2601
H -0.4669 1.6776 -3.0806
H -0.3421 1.2228 5.2498
H 0.3976 -0.3470 5.6013
C -0.3877 -0.3553 -2.3087
O -0.1655 -0.0584 3.6240
H -2.1861 2.1987 -1.5438
H 1.6249 1.2554 -1.0102
C -1.6505 0.3414 -0.5009
C 0.7560 1.4754 0.9708
H 1.7248 -0.4874 -2.7418
H -1.6259 0.5913 -3.8394
C -1.1283 0.8295 -2.9008
N 0.8587 -2.3850 -2.1740
H -1.7971 0.9009 0.4195
H 1.6682 -0.8431 -0.3819
C 1.0123 0.3729 3.1724
C 0.8095 -1.0769 -2.8778
H 1.4812 2.2466 1.2313
H -0.2055 1.7884 1.3792
H 2.2520 0.0130 1.5150
H 0.6960 -1.2661 -3.9456
H -2.1950 -0.5980 -0.3958
H 0.1646 2.2342 -0.9536
H -1.3496 -0.2537 5.2406
H -0.7133 -2.6421 -0.7690
H 1.8073 -2.7299 -2.1727
C 1.1816 0.1769 1.6834
C 0.6332 1.3329 -0.5561
C -0.1819 0.0649 -0.8476
H -3.1466 0.8224 -2.0350
C -2.1413 1.1313 -1.7544
C 0.6073 -1.0394 -0.1553
O 1.8422 0.9205 3.8551
C -0.3717 0.1597 5.0246
C 0.3488 -2.3922 -0.7833

Structure: COC(=O)[C@@H]1CC[C@@]23CCC[C@H]2CNC[C@@H]3O1

38
C13H21NO3
H -0.9130 2.5512 2.9589
H 1.3148 1.9718 0.1944
C -1.8576 2.1621 1.1836
H 0.5760 1.9017 -2.0852
H 2.6041 -5.3447 1.2048
H -3.1426 1.1408 -1.1434
C 2.9996 -4.4593 0.7209
C -2.3835 1.8850 -1.3895
H -0.3502 -2.5633 -0.0552
H 0.4508 -1.6511 -1.3326
O 1.7344 0.0273 0.4028
C 1.2166 -1.2621 0.6245
O 2.0398 -3.4254 0.9636
H -2.4232 1.2681 1.4851
C -1.0191 -0.5083 -0.2329
H -0.8089 2.9537 -0.4410
H -1.7912 -0.7098 -0.9767
H 3.9625 -4.1868 1.1445
C 2.3440 -2.2451 0.3902
C 0.0576 -1.5870 -0.3165
C -0.4046 0.8801 -0.4660
O 3.3420 -2.0457 -0.2436
C -0.1136 1.0647 -1.9596
H 0.3466 0.1971 -2.4280
H -2.5164 3.0230 1.3013
H -1.9348 0.5379 -3.0581
H 3.1158 -4.6225 -0.3473
H 0.8872 -1.3851 1.6612
C 0.2784 1.2667 1.9258
C 0.7691 1.0728 0.4856
H -2.9036 2.8159 -1.6108
H -0.1663 0.3346 2.2981
H 1.1414 1.4919 2.5517
H -1.4025 2.1797 -3.3309
N -0.6603 2.3831 1.9953
H -1.5053 -0.5623 0.7427
C -1.3871 2.0421 -0.2481
C -1.4969 1.4074 -2.5698

Structure: COC(=O)[C@@H]1CC[C@@]23CCC[C@H]2CNC[C@H]3O1

39
C13H21NO3S
H 2.8997 -0.4560 -5.0708
C 1.0675 0.1638 -1.5144
C -0.7002 0.1785 1.0359
H -1.6083 -1.5489 0.0594
N 2.2382 -0.0031 3.2063
H 1.9391 -0.2544 -1.0088
H -3.7907 1.0711 1.6330
H 0.0388 -1.8009 0.6016
H 0.0125 -1.6860 -1.7935
H -1.9830 1.1086 -0.5143
C 2.2517 -1.2460 -4.7007
H 1.5134 2.2610 -1.7747
O 1.0423 0.8992 -3.8236
C 0.7665 0.5733 1.3139
H 2.3356 -0.0668 4.2090
C -3.0971 0.3380 1.2263
H -3.1421 -0.5173 3.2732
C -0.6321 -1.0677 0.1489
C -0.1756 -0.7390 -1.2853
H -2.5317 -1.6388 2.0530
O 1.9955 -1.0637 -3.3032
C 0.9381 0.4247 2.8438
H 2.7371 -2.2112 -4.7839
O -0.0965 -0.5319 3.2048
H 2.4438 -0.9086 2.8063
H 1.3983 -0.2168 0.9098
H 1.3201 -1.2324 -5.2601
C -1.8653 1.0575 0.5647
H -1.7578 2.0761 0.9353
C -1.1787 -0.0059 2.4750
H -1.0018 -0.2649 -1.8205
H 0.7164 1.3629 3.3621
H -0.1465 1.9457 -1.3253
C 1.3585 0.0794 -2.9992
C -2.5566 -0.5949 2.3605
H -1.3364 1.0207 2.8484
S 1.3502 2.0897 0.5625
H -3.6446 -0.2391 0.4836
C 0.8819 1.6441 -1.1389

Structure: COC(=O)[C@@H]1CC[C@@]23CCC[C@H]2O[C@@H](N)[C@@H]3SC1